Calculated positions (Å), relaxed positions (Å), forces (kJ/mol/Å, ±0.9) and work on the way back, half of force times distance (kJ/mol), distorted molecules. Atoms in the order of the SMILES, hydrogens last

**C#C/C=C/C=C\C=C/Cl**

atom x y z x0 y0 z0 Fx Fy Fz work
C1 4.314 0.133 0.692 4.314 0.133 0.692 -4.7 1.1 -2.6 0.0
C2 3.170 -0.160 0.945 3.170 -0.160 0.945 -133.7 -86.6 117.5 0.0
C3 1.811 -0.582 1.370 1.831 -0.515 1.260 101.9 528.1 -873.0 66.7
C4 0.778 -0.187 0.483 0.778 -0.187 0.483 111.2 -130.4 243.6 0.0
C5 -0.576 -0.555 0.824 -0.576 -0.555 0.824 1.8 9.2 -16.0 0.0
C6 -1.684 -0.270 0.104 -1.684 -0.270 0.104 -13.0 0.6 -1.8 0.0
C7 -1.705 0.461 -1.142 -1.705 0.461 -1.142 -3.5 -3.7 4.3 0.0
C8 -2.802 0.741 -1.858 -2.802 0.741 -1.858 -0.2 2.1 -3.7 0.0
Cl9 -4.395 0.267 -1.401 -4.395 0.267 -1.401 1.3 0.0 0.2 0.0
H10 5.317 0.395 0.464 5.317 0.395 0.464 -0.3 3.4 -6.1 0.0
H11 1.670 -1.073 2.175 1.670 -1.073 2.175 -93.9 -319.8 523.4 0.0
H12 0.964 0.370 -0.425 0.964 0.370 -0.425 31.3 -6.1 17.4 0.0
H13 -0.699 -1.112 1.745 -0.699 -1.112 1.745 -1.3 0.9 -1.9 0.0
H14 -2.641 -0.609 0.480 -2.641 -0.609 0.480 0.8 0.6 -1.5 0.0
H15 -0.775 0.824 -1.557 -0.775 0.824 -1.557 2.8 1.4 -1.8 0.0
H16 -2.770 1.290 -2.786 -2.770 1.290 -2.786 -0.5 -1.1 2.0 0.0

Sum of the work: 66.7 kJ/mol. Energy above the relaxed shape: 61.7 kJ/mol

**C=C(C)CCCc1ccccc1**

atom x y z x0 y0 z0 Fx Fy Fz work
C1 -0.039 1.344 2.281 -0.054 1.393 2.294 193.6 394.3 198.1 9.5
C2 -1.037 0.589 2.028 -1.062 0.577 1.977 -317.2 -314.0 -284.6 13.1
C3 -2.459 0.957 2.160 -2.491 0.956 2.235 170.7 83.0 645.9 21.4
C4 -0.861 -0.746 1.268 -0.821 -0.770 1.351 -157.2 -109.7 566.0 21.7
C5 -1.525 -0.926 0.006 -1.500 -0.946 -0.009 99.9 76.0 -178.7 1.8
C6 -0.953 0.103 -1.046 -1.009 0.049 -1.063 -635.0 -128.0 267.5 19.0
C7 0.343 0.015 -1.274 0.453 -0.119 -1.385 708.2 -880.0 -524.1 127.0
C8 1.311 0.862 -1.147 1.383 0.863 -1.051 278.5 483.0 373.7 28.2
C9 2.752 0.758 -1.295 2.736 0.690 -1.330 -410.0 -781.2 -353.7 36.0
C10 3.284 -0.472 -1.961 3.179 -0.473 -1.947 -403.9 499.3 279.3 22.9
C11 2.263 -1.303 -2.270 2.258 -1.460 -2.289 -124.9 -697.8 -316.7 58.1
C12 0.902 -1.364 -2.021 0.909 -1.281 -2.011 455.7 1021.1 415.5 46.0
H13 -0.325 2.382 2.735 -0.234 2.354 2.757 110.7 -182.9 -72.5 6.8
H14 1.004 1.036 2.152 0.973 1.115 2.097 -43.6 32.8 0.8 1.9
H15 -2.992 0.196 2.743 -2.996 0.184 2.820 18.5 -7.9 6.8 0.3
H16 -2.591 1.906 2.765 -2.558 1.898 2.775 25.8 -85.8 -58.0 0.5
H17 -3.012 1.072 1.376 -3.047 1.061 1.302 -257.3 57.6 -509.6 23.0
H18 0.161 -0.786 1.217 0.253 -0.930 1.245 255.6 -90.0 -52.0 17.5
H19 -1.238 -1.673 2.048 -1.199 -1.543 2.026 103.6 230.9 -186.8 19.1
H20 -2.570 -1.003 0.124 -2.582 -0.847 0.100 -133.4 65.2 -25.5 6.2
H21 -1.242 -1.882 -0.330 -1.317 -1.964 -0.361 36.5 -129.8 -63.6 4.9
H22 -1.119 1.047 -0.689 -1.183 1.068 -0.712 -112.6 258.9 83.1 5.4
H23 -1.474 -0.058 -1.925 -1.598 -0.082 -1.974 -126.6 -2.9 -175.0 12.2
H24 0.849 1.655 -0.459 1.043 1.769 -0.566 147.2 15.0 -115.4 21.3
H25 3.455 1.366 -1.123 3.443 1.464 -1.064 420.7 527.2 184.2 28.7
H26 4.264 -0.616 -2.233 4.228 -0.611 -2.161 190.9 -26.3 -38.7 -4.9
H27 2.562 -2.318 -2.888 2.592 -2.367 -2.774 -31.7 229.3 137.2 1.7
H28 0.222 -1.976 -2.226 0.199 -2.051 -2.285 -462.5 -537.6 -203.4 31.5

Sum of the work: 581.0 kJ/mol. Energy above the relaxed shape: 589.0 kJ/mol